# Computed bonds broken and formed (gas phase, 298.15 K, bond dissociation enthalpies in kcal/mol, machine-learned potential, ±0.5 kcal/mol)

CSc1cncnn1 + water, O → methanol, CO + Sc1cncnn1; broken C-S in CSc1cncnn1 75.7, O-H in water, O 118.6; formed C-O in methanol, CO 91.8, S-H in Sc1cncnn1 87.3; ΔH 194.3 - 179.1 = 15.2 kcal/mol